Bond dissociation enthalpy by substituent, computed (gas phase, 298.15 K, ±2 kJ/mol):

substituent,molecule,product,bond dissociation enthalpy (kJ/mol)
H,dimethylphosphorylbenzene (CP(C)(=O)c1ccccc1),CP(C)(=O)c1c[c]ccc1 + [H],471
methoxycarbonyl,COC(=O)c1ccc(P(C)(C)=O)cc1,COC(=O)c1[c]cc(P(C)(C)=O)cc1 + [H],476
ethynyl,C#Cc1ccc(P(C)(C)=O)cc1,C#Cc1[c]cc(P(C)(C)=O)cc1 + [H],477
cyano,CP(C)(=O)c1ccc(C#N)cc1,CP(C)(=O)c1c[c]c(C#N)cc1 + [H],479
vinyl,C=Cc1ccc(P(C)(C)=O)cc1,C=Cc1[c]cc(P(C)(C)=O)cc1 + [H],473
isopropyl,CC(C)c1ccc(P(C)(C)=O)cc1,CC(C)c1[c]cc(P(C)(C)=O)cc1 + [H],469
hydroxymethyl,CP(C)(=O)c1ccc(CO)cc1,CP(C)(=O)c1c[c]c(CO)cc1 + [H],471